Relaxed molecules: calculated positions (pm); atoms in the order of the SMILES, hydrogens last

C#CCC(=O)/C=C\[C@H](O)S(C)(=O)=O

C1: at (-300.9, 325.4, -148.9)
C2: at (-190.0, 289.8, -118.0)
C3: at (-57.2, 245.2, -77.0)
C4: at (-61.4, 138.2, 30.5)
O5: at (3.4, 151.7, 132.5)
C6: at (-146.8, 20.0, 2.0)
C7: at (-117.9, -107.8, 29.7)
C8: at (8.3, -160.7, 92.0)
O9: at (53.3, -99.9, 208.2)
S10: at (136.1, -153.0, -39.1)
C11: at (281.2, -207.0, 45.3)
O12: at (154.7, -15.3, -76.4)
O13: at (100.8, -249.5, -139.4)
H14: at (-398.0, 357.8, -177.0)
H15: at (2.0, 328.1, -39.1)
H16: at (-4.4, 201.2, -162.1)
H17: at (-238.3, 41.5, -51.7)
H18: at (-188.1, -183.2, -3.3)
H19: at (-2.5, -267.3, 111.6)
H20: at (37.8, -3.8, 200.4)
H21: at (361.3, -201.9, -28.0)
H22: at (266.4, -309.3, 78.7)
H23: at (300.0, -140.2, 128.7)

Bonds of each atom but hydrogen, with their lengths:
C1: C2 120.5, H14 106.1
C2: C1 120.5, C3 146.0
C3: C2 146.0, C4 151.7, H15 108.7, H16 109.4
C4: C3 151.7, O5 121.6, C6 148.6
O5: C4 121.6
C6: C4 148.6, C7 133.9, H17 108.3
C7: C6 133.9, C8 150.4, H18 108.2
C8: C7 150.4, O9 138.7, S10 183.2, H19 108.9
O9: C8 138.7, H20 97.7
S10: C8 183.2, C11 176.3, O12 143.9, O13 143.6
C11: S10 176.3, H21 108.7, H22 108.6, H23 108.5
O12: S10 143.9
O13: S10 143.6

FCC1C=CC=C1

F1: at (-144.3, -72.5, 219.6)
C2: at (-143.9, -2.6, 99.6)
C3: at (-1.5, 33.1, 61.7)
C4: at (3.3, 108.0, -68.5)
C5: at (79.3, 40.0, -156.3)
C6: at (129.2, -82.0, -92.4)
C7: at (83.4, -87.6, 33.9)
H8: at (-188.9, -66.4, 23.7)
H9: at (-204.7, 86.7, 113.7)
H10: at (41.4, 92.8, 142.9)
H11: at (-47.4, 201.7, -85.9)
H12: at (100.8, 69.7, -257.8)
H13: at (192.1, -155.3, -140.7)
H14: at (101.2, -165.5, 106.3)

Bonds of each atom but hydrogen, with their lengths:
F1: C2 138.9
C2: F1 138.9, C3 151.6, H8 108.9, H9 108.9
C3: C2 151.6, C4 150.3, C7 150.2, H10 109.5
C4: C3 150.3, C5 134.6, H11 107.9
C5: C4 134.6, C6 146.5, H12 107.9
C6: C5 146.5, C7 134.5, H13 108.0
C7: C3 150.2, C6 134.5, H14 107.8

CSCS(=O)(=O)O

C1: at (-21.2, 24.9, 203.5)
S2: at (-117.0, 78.6, 60.4)
C3: at (12.3, 89.8, -63.3)
S4: at (54.1, -67.0, -135.9)
O5: at (138.5, -44.4, -247.5)
O6: at (90.7, -157.1, -31.8)
O7: at (-85.2, -112.4, -195.8)
H8: at (25.5, -71.2, 184.6)
H9: at (-92.1, 16.3, 285.5)
H10: at (53.5, 99.8, 228.8)
H11: at (104.6, 130.2, -21.8)
H12: at (-22.1, 153.6, -144.3)
H13: at (-141.7, -140.8, -122.6)

Bonds of each atom but hydrogen, with their lengths:
C1: S2 180.4, H8 108.5, H9 108.7, H10 108.8
S2: C1 180.4, C3 179.3
C3: S2 179.3, S4 177.8, H11 109.0, H12 108.7
S4: C3 177.8, O5 141.7, O6 142.5, O7 158.3
O5: S4 141.7
O6: S4 142.5
O7: S4 158.3, H13 96.7

O=C/N=C\C=C/Br

O1: at (147.7, -184.8, -123.0)
C2: at (159.1, -65.9, -139.1)
N3: at (163.1, 28.5, -36.5)
C4: at (61.4, 53.0, 37.0)
C5: at (-70.8, -6.4, 21.7)
C6: at (-177.0, 24.7, 96.6)
Br7: at (-177.3, 150.9, 235.7)
H8: at (176.9, -21.0, -237.8)
H9: at (74.3, 125.2, 117.0)
H10: at (-84.3, -82.2, -54.3)
H11: at (-273.3, -21.8, 82.8)

Bonds of each atom but hydrogen, with their lengths:
O1: C2 120.5
C2: O1 120.5, N3 139.5, H8 109.9
N3: C2 139.5, C4 127.8
C4: N3 127.8, C5 145.7, H9 108.5
C5: C4 145.7, C6 133.6, H10 108.2
C6: C5 133.6, Br7 187.8, H11 107.8
Br7: C6 187.8